Calculated bonds broken and formed (gas phase, 298.15 K, bond dissociation enthalpies in kJ/mol, from a machine-learned potential, ±1.8 kJ/mol)

CC(=O)C(C)=O + hydrogen chloride (Cl) -> acetyl chloride (CC(=O)Cl) + acetaldehyde (CC=O): ΔH 13.2 kJ/mol
  broken: C-C in CC(=O)C(C)=O 307.4, Cl-H in hydrogen chloride (Cl) 431.1
  formed: C-Cl in acetyl chloride (CC(=O)Cl) 352.4, C-H in acetaldehyde (CC=O) 372.9